Calculated positions (bohr), a relaxed molecule. Atoms in no particular order

atom	x (bohr)	y (bohr)	z (bohr)
C1	8.791	-2.925	1.638
H2	-3.761	2.456	5.666
H3	7.411	-3.833	2.871
H4	-7.404	-2.404	-1.411
H5	4.604	-3.746	-0.385
C6	-3.504	1.594	1.723
H7	0.578	-2.532	-2.309
O8	-5.145	-1.979	-6.427
C9	4.191	-1.767	-0.657
H10	2.554	5.266	-1.649
H11	-1.874	2.795	1.451
C12	5.286	2.636	-0.283
C13	3.006	3.289	-1.384
C14	-1.182	2.221	-3.390
H15	8.922	-3.973	-0.134
C16	-7.643	-1.530	2.523
C17	-3.383	0.486	-2.841
C18	-4.505	0.237	-0.307
O19	8.160	-0.364	1.200
H20	-1.674	4.131	-2.775
C21	-4.568	1.392	4.120
H22	6.622	4.059	0.317
C23	1.275	1.445	-2.147
H24	-7.458	-0.321	6.399
C25	-6.636	-0.167	4.536
C26	-6.591	-1.334	0.133
C27	1.901	-1.072	-1.763
C28	5.890	0.095	0.090
H29	-9.256	-2.752	2.815
H30	-0.908	2.332	-5.432
H31	10.622	-2.906	2.558
C32	-4.322	-0.828	-4.743

Bonds of each atom but hydrogen, with their lengths:
C1: H3 2.061, H15 2.063, O19 2.674, H31 2.049
C6: H11 2.043, C18 2.639, C21 2.630
O8: C32 2.200
C9: H5 2.040, C27 2.636, C28 2.629
C12: C13 2.615, H22 2.042, C28 2.638
C13: H10 2.045, C12 2.615, C23 2.642
C14: C17 2.856, H20 2.066, C23 2.861, H30 2.063
C16: C25 2.631, C26 2.619, H29 2.045
C17: C14 2.856, C18 2.782, C32 2.495
C18: C6 2.639, C17 2.782, C26 2.648
O19: C1 2.674, C28 2.568
C21: H2 2.043, C6 2.630, C25 2.623
C23: C13 2.642, C14 2.861, C27 2.622
C25: C16 2.631, C21 2.623, H24 2.042
C26: H4 2.047, C16 2.619, C18 2.648
C27: H7 2.045, C9 2.636, C23 2.622
C28: C9 2.629, C12 2.638, O19 2.568
C32: O8 2.200, C17 2.495

Double bonds: O8=C32, C17=C32
Aromatic bonds: C6:C18, C6:C21, C9:C27, C9:C28, C12:C13, C12:C28, C13:C23, C16:C25, C16:C26, C18:C26, C21:C25, C23:C27

SMILES: COc1ccc(CC(=C=O)c2ccccc2)cc1

Atoms in the order of the SMILES: C1, O19, C28, C9, C27, C23, C14, C17, C32, O8, C18, C26, C16, C25, C21, C6, C13, C12